**Reaction thermochemistry, computed (isolated molecules, 298.15 K, machine-learned potential, ±3 kJ/mol)**

reaction	type	heat of reaction (kJ/mol)	Gibbs energy of reaction (kJ/mol)
N#CCNC(=O)CCN + O → N#CCN + NCCC(=O)O	hydrolysis of the C(=O)-N bond	22	15
N#CCNC(=O)CCN + ClCl → N#CCNC(=O)CC(N)Cl + Cl	chlorination of a saturated carbon	-139	-137
CSCOC(=O)C(O)F + O → CSCO + O=C(O)C(O)F	hydrolysis of the C(=O)-O bond	10	3
CSCOC(=O)C(O)F + C → CC(O)F + CSCOC=O	exchange of groups with methane	14	4
C=Cc1ccncc1S + O[N+](=O)[O-] → C=Cc1cc([N+](=O)[O-])ncc1S + O	nitration of the aromatic ring with nitric acid	-118	-112
C=Cc1ccncc1S + O → CC(O)c1ccncc1S	addition of water to the C=C bond	-42	5
CS(=O)(=O)CC(=N)O + C → CCS(C)(=O)=O + N=CO	exchange of groups with methane	26	16
CS(=O)(=O)CC(=N)O + C → CC(=N)O + CS(C)(=O)=O	exchange of groups with methane	4	-5
Oc1cnc(F)cn1 + ClCl → Oc1cnc(F)c(Cl)n1 + Cl	chlorination of the aromatic ring	-116	-113
Oc1cnc(F)cn1 + ClCl → Oc1ncc(F)nc1Cl + Cl	chlorination of the aromatic ring	-117	-114
FC(F)C1CNCOC1 + ClCl → FC(F)C1CNC(Cl)OC1 + Cl	chlorination of a saturated carbon	-124	-122
FC(F)C1CNCOC1 + C → CC1CNCOC1 + FCF	exchange of groups with methane	31	24